Relaxed molecules, calculated positions (Å). Atoms in no particular order

atom  x (Å)  y (Å)  z (Å)
H1    -1.79  1.56   0.58
H2    -2.08  -0.94  -1.49
H3    -0.26  1.75   -1.44
S4    -1.91  0.25   -2.09
C5    1.22   -0.81  -0.18
Br6   2.31   0.06   2.28
H7    -0.75  0.39   2.41
H8    2.05   -1.48  -0.37
C9    0.78   -0.65  1.22
C10   0.65   -0.15  -1.20
C11   -0.38  0.26   1.41
H12   1.01   -0.30  -2.21
C13   -0.95  0.91   0.39
C14   -0.51  0.77   -1.03
H15   0.62   -1.61  1.70

SMILES: S[C@@H]1C=C[C@@H](Br)C=C1

---

atom  x (Å)  y (Å)  z (Å)
C1    -0.42  -1.01  -3.67
H2    -1.09  -1.79  0.81
C3    0.34   1.84   1.03
C4    1.07   -1.76  -2.07
H5    -2.20  -0.20  2.24
H6    1.37   -1.12  0.48
C7    0.36   -0.85  -1.33
C8    -0.68  -0.79  0.92
O9    -0.86  2.36   4.18
H10   1.88   -2.34  -1.66
C11   0.96   0.96   0.25
S12   -0.86  -0.11  -2.28
C13   -1.30  0.09   1.70
H14   1.05   -2.51  -4.15
C15   -0.36  1.62   3.37
C16   -0.81  1.50   1.92
C17   0.62   -1.85  -3.41
H18   -1.63  2.21   1.79
H19   1.80   1.27   -0.36
H20   0.69   2.87   1.05
C21   0.55   -0.48  0.12
H22   -0.96  -0.87  -4.59
H23   0.49   0.96   3.64

SMILES: O=C[C@@H]1C=C[C@@H](c2cccs2)C=C1